Bonds broken and formed, calculated (isolated molecules, 298.15 K, bond dissociation enthalpies in kJ/mol, from a machine-learned potential, ±2 kJ/mol)

NC=CS + S → SC=CS + N
Broken: C-N in NC=CS 437, S-H in S 380
Formed: C-S in SC=CS 366, N-H in N 449
ΔH = 817 - 815 = 2 kJ/mol

c1ccc(C2CN(C3CC3)CCO2)cc1 + O → OC1CN(C2CC2)CCO1 + c1ccccc1
Broken: C-C in c1ccc(C2CN(C3CC3)CCO2)cc1 425, O-H in O 496
Formed: C-O in OC1CN(C2CC2)CCO1 420, C-H in c1ccccc1 471
ΔH = 921 - 891 = 30 kJ/mol

CC(N)CS(C)(=O)=O + ClCl → CS(=O)(=O)CCl + CC(N)Cl
Broken: C-C in CC(N)CS(C)(=O)=O 364, Cl-Cl in ClCl 242
Formed: C-Cl in CS(=O)(=O)CCl 345, C-Cl in CC(N)Cl 348
ΔH = 606 - 693 = -87 kJ/mol

C=CC(N)C(=O)OCC(C)(C)C + S → NS + C=CCC(=O)OCC(C)(C)C
Broken: N-C in C=CC(N)C(=O)OCC(C)(C)C 284, S-H in S 380
Formed: N-S in NS 279, C-H in C=CCC(=O)OCC(C)(C)C 341
ΔH = 664 - 620 = 44 kJ/mol